## Heats of reaction, calculated (isolated molecules, 298.15 K, from a machine-learned potential, ±0.03 eV)

reaction	type	ΔH (eV)
C=CCC(N)(N)O + 1,3-butadiene, C=CC=C ⇌ NC(N)(O)CC1CC=CCC1	Diels-Alder reaction with 1,3-butadiene	-1.618
C=CCC(N)(N)O + methane, C ⇌ ethylene, C=C + CCC(N)(N)O	exchange of groups with methane	0.260
C=CCC(N)(N)O + water, O ⇌ CC(O)CC(N)(N)O	addition of water to the C=C bond	-0.553
C=CCC(N)(N)O + chlorine, ClCl ⇌ C=CC(Cl)C(N)(N)O + hydrogen chloride, Cl	chlorination of a saturated carbon	-1.251
C=CCC(N)(N)O + methane, C ⇌ 1-butene, C=CCC + NC(N)O	exchange of groups with methane	0.356
C=CCC(N)(N)O + hydrogen bromide, Br ⇌ NC(N)(O)CCCBr	addition of hydrogen bromide to the C=C bond	-0.695
C=CCC(N)(N)O + bromine, BrBr ⇌ NC(N)(O)CC(Br)CBr	addition of bromine to the C=C bond	-1.189
C=CCC(N)(N)O + hydrogen chloride, Cl ⇌ NC(N)(O)CCCCl	addition of hydrogen chloride to the C=C bond	-0.597
CP(C)C1CS1 + chlorine, ClCl ⇌ CP(C)C1(Cl)CS1 + hydrogen chloride, Cl	chlorination of a saturated carbon	-1.238
CP(C)C1CS1 + chlorine, ClCl ⇌ CP(C)C1SC1Cl + hydrogen chloride, Cl	chlorination of a saturated carbon	-1.188
CP(C)C1CS1 + hydrogen peroxide, OO ⇌ CP(C)C1CS1=O + water, O	oxidation of the sulfur atom with hydrogen peroxide	-2.148
CCc1cc(CC)[nH]n1 + chlorine, ClCl ⇌ CCc1cc(C(C)Cl)n[nH]1 + hydrogen chloride, Cl	chlorination of a saturated carbon	-1.316
CCc1cc(CC)[nH]n1 + chlorine, ClCl ⇌ CCc1n[nH]c(CC)c1Cl + hydrogen chloride, Cl	chlorination of the aromatic ring	-1.225
CCc1cc(CC)[nH]n1 + nitric acid, O[N+](=O)[O-] ⇌ CCc1n[nH]c(CC)c1[N+](=O)[O-] + water, O	nitration of the aromatic ring with nitric acid	-1.357
CCc1cc(CC)[nH]n1 + chlorine, ClCl ⇌ CCc1cc(CCCl)[nH]n1 + hydrogen chloride, Cl	chlorination of a saturated carbon	-1.253
C=COC(C=CCOC)C(=O)OC + water, O ⇌ C=COC(CC(O)COC)C(=O)OC	addition of water to the C=C bond	-0.617
C=COC(C=CCOC)C(=O)OC + chlorine, ClCl ⇌ C=COC(C=CCOC)C(=O)OCCl + hydrogen chloride, Cl	chlorination of a saturated carbon	-1.205
C=COC(C=CCOC)C(=O)OC + methane, C ⇌ C=COC(C=C)C(=O)OC + CCOC	exchange of groups with methane	0.158
C=COC(C=CCOC)C(=O)OC + hydrogen chloride, Cl ⇌ C=COC(C(=O)OC)C(Cl)CCOC	addition of hydrogen chloride to the C=C bond	-0.715
C=COC(C=CCOC)C(=O)OC + hydrogen chloride, Cl ⇌ COCC=CC(OC(C)Cl)C(=O)OC	addition of hydrogen chloride to the C=C bond	-0.784
C=COC(C=CCOC)C(=O)OC + methane, C ⇌ C=COC(C=CC)C(=O)OC + dimethyl ether, COC	exchange of groups with methane	0.167
C=COC(C=CCOC)C(=O)OC + chlorine, ClCl ⇌ C=COC(Cl)(C=CCOC)C(=O)OC + hydrogen chloride, Cl	chlorination of a saturated carbon	-1.179
C=COC(C=CCOC)C(=O)OC + bromine, BrBr ⇌ COCC=CC(OC(Br)CBr)C(=O)OC	addition of bromine to the C=C bond	-1.228